**Calculated binding of pairs of molecules (isolated molecules, best geometry found, against the relaxed molecules far apart, machine-learned potential, ±0.004 eV)**

pair: interaction energy (eV); closest contact
hydrogen bromide, Br with ethane, CC: -0.060; H···H 2.30 Å
hydrogen sulfide, S with fluoromethane, CF: -0.098; H···F 2.30 Å
COC(C)OC with ammonia, N: -0.107; O···H 2.15 Å
C/C=C/CC#N with hydrogen sulfide, S: -0.125; N···H 2.70 Å
CC(F)F with hydrogen cyanide, C#N: -0.143; F···H 2.61 Å
O=CC=C=CF with furan, c1ccoc1: -0.199; H···O 2.65 Å
CN(C)CBr with acetonitrile, CC#N: -0.258; H···N 2.47 Å
FCC[C@@H]1CO1 with c1cnc[nH]1: -0.268; O···H 1.95 Å
O=C(CO)CO with benzonitrile, N#Cc1ccccc1: -0.344; H···N 2.10 Å
CC#C/C=N/O with pyridine, c1ccncc1: -0.405; H···N 1.80 Å
N/N=C/O with water, O: -0.474; H···O 1.81 Å
guanidinium, NC(N)=[NH2+] with uracil, O=c1cc[nH]c(=O)[nH]1: -1.059; H···O 1.88 Å